Conformers, computed (gas phase, atoms numbered as in the SMILES, hydrogens last, machine-learned potential, ±0.004 eV)

**Cc1ccc(Oc2nnon2)c2ccc(Cl)c(N(C)C)c12**

conformer	shape	relative energy (eV)
1	C4-C5-O6-C7 93°; C5-O6-C7-N8 179°; C15-C17-N18-C19 -70°	0.000
2	C4-C5-O6-C7 97°; C5-O6-C7-N8 176°; C15-C17-N18-C19 -67°	0.001

**C#Cc1cccc(C(=O)NCC)c1**

conformer	shape	relative energy (eV)
1	C6-C7-C8-O9 24°; C7-C8-N10-C11 176°; C8-N10-C11-C12 -78°	0.000
2	C6-C7-C8-O9 155°; C7-C8-N10-C11 -175°; C8-N10-C11-C12 78°	0.014
3	C6-C7-C8-O9 22°; C7-C8-N10-C11 176°; C8-N10-C11-C12 169°	0.019
4	C6-C7-C8-O9 154°; C7-C8-N10-C11 -179°; C8-N10-C11-C12 -84°	0.023
5	C6-C7-C8-O9 157°; C7-C8-N10-C11 -176°; C8-N10-C11-C12 -169°	0.034